# Calculated reaction energies (gas phase, 298.15 K, from a machine-learned potential, ±3 kJ/mol)

reaction: type | reaction enthalpy (kJ/mol) | Gibbs energy of reaction (kJ/mol)
- CC(=O)OCC(=O)N(C)CC#N + O -> CC(=O)OCC(=O)O + CNCC#N: hydrolysis of the C(=O)-N bond | 15 | 9
- CC(=O)OCC(=O)N(C)CC(=O)O + ClCl -> CC(=O)OCC(=O)N(C)C(Cl)C(=O)O + Cl: chlorination of a saturated carbon | -106 | -103
- CC(=O)OCC(=O)N(C)CC(C)(C)C + O -> CC(=O)OCC(=O)O + CNCC(C)(C)C: hydrolysis of the C(=O)-N bond | 28 | 17
- CC(=O)OCC(=O)N(C)CC(C)C + C -> CCC + CCN(C)C(=O)COC(C)=O: exchange of groups with methane | 22 | 12
- CC(=O)OCC(=O)N(C)CC1CC1 + ClCl -> CC(=O)OCC(=O)N(C)CC1(Cl)CC1 + Cl: chlorination of a saturated carbon | -129 | -124
- CC(=O)OCC(=O)N(C)CC=O + O -> CC(=O)O + CN(CC=O)C(=O)CO: hydrolysis of the C(=O)-O bond | -5 | -10